## Calculated proton affinities (gas phase, 298.15 K, ±3 kJ/mol)

### CC(C)c1c(C#N)cc(N)c(CF)c1O

ion formed                       atom  proton affinity (kJ/mol)
CC(C)c1c(C#N)cc([NH3+])c(CF)c1O  N     875.6
CC(C)c1c(C#[NH+])cc(N)c(CF)c1O   N     832.7
CC(C)c1c(C#N)cc(N)c(CF)c1[OH2+]  O     773.9

### CC(C)c1c[nH]c(S(=O)(=O)Nc2ccsc2)n1

ion formed                              atom  proton affinity (kJ/mol)
CC(C)c1c[nH]c(S(=O)(=O)Nc2ccsc2)[nH+]1  N     940.2
CC(C)c1c[nH]c(S(=O)(=[OH+])Nc2ccsc2)n1  O     828.0